Enthalpies of isomers (calculated, gas phase, 298.15 K)

**C10H13ClN2O3S (±0.7 kcal/mol)**

{"isomer": "CC(C)(C)c1c(SCO)ncc(Cl)c1[N+](=O)[O-]", "enthalpy_above_the_lowest_of_these_kcal_per_mol": 85.8}
{"isomer": "CS(=O)(=O)[C@H](N)C(=O)NCc1ccc(Cl)cc1", "enthalpy_above_the_lowest_of_these_kcal_per_mol": 0.0}

**C13H15FO (±0.7 kcal/mol)**

{"isomer": "C=CO[C@H](/C=C/Cc1ccccc1)CF", "enthalpy_above_the_lowest_of_these_kcal_per_mol": 44.9}
{"isomer": "CO[C@H]1CCC=C[C@@H]1c1ccc(F)cc1", "enthalpy_above_the_lowest_of_these_kcal_per_mol": 26.4}
{"isomer": "C=C[C@H](Cc1ccccc1)OC/C=C/F", "enthalpy_above_the_lowest_of_these_kcal_per_mol": 47.7}
{"isomer": "CC(C)[C@H](C=O)/C=C/c1ccc(F)cc1", "enthalpy_above_the_lowest_of_these_kcal_per_mol": 23.2}
{"isomer": "Fc1ccc(CO/C=C/C2CCC2)cc1", "enthalpy_above_the_lowest_of_these_kcal_per_mol": 49.8}
{"isomer": "C=C(C)C[C@H](CC=O)c1ccc(F)cc1", "enthalpy_above_the_lowest_of_these_kcal_per_mol": 24.6}
{"isomer": "Cc1ccc([C@H]2CC[C@@H](CF)C2=O)cc1", "enthalpy_above_the_lowest_of_these_kcal_per_mol": 5.4}
{"isomer": "C=C[C@H](CF)O/C=C/Cc1ccccc1", "enthalpy_above_the_lowest_of_these_kcal_per_mol": 46.6}
{"isomer": "O=C1CC[C@H](F)C[C@H]1Cc1ccccc1", "enthalpy_above_the_lowest_of_these_kcal_per_mol": 0.0}
{"isomer": "COc1ccc([C@H]2CCC=C2CF)cc1", "enthalpy_above_the_lowest_of_these_kcal_per_mol": 29.0}
{"isomer": "COc1ccc(/C=C(/CF)C2CC2)cc1", "enthalpy_above_the_lowest_of_these_kcal_per_mol": 51.5}
{"isomer": "CC(C)CC(=O)/C=C/c1ccc(F)cc1", "enthalpy_above_the_lowest_of_these_kcal_per_mol": 15.3}

**C5H9BO2S (±0.19 kcal/mol)**

{"isomer": "OB(O)/C=C(/S)C1CC1", "enthalpy_above_the_lowest_of_these_kcal_per_mol": 2.3}
{"isomer": "OB(O)/C=C(\\S)C1CC1", "enthalpy_above_the_lowest_of_these_kcal_per_mol": 0.0}

**C7H9FN2O2S2 (±0.2 kcal/mol)**

{"isomer": "CS(=O)(=O)[C@H]1C[C@@H](F)Cc2nnsc21", "enthalpy_above_the_lowest_of_these_kcal_per_mol": 0.3}
{"isomer": "CS(=O)(=O)[C@H]1C[C@H](F)Cc2nnsc21", "enthalpy_above_the_lowest_of_these_kcal_per_mol": 0.0}

**C9H12F3OP (±0.2 kcal/mol)**

{"isomer": "CP(C)/C=C/C=C\\C=C/OC(F)(F)F", "enthalpy_above_the_lowest_of_these_kcal_per_mol": 1.4}
{"isomer": "CP(C)/C=C/C=C/C=C/OC(F)(F)F", "enthalpy_above_the_lowest_of_these_kcal_per_mol": 0.4}
{"isomer": "CP(C)/C=C/C=C/C=C\\OC(F)(F)F", "enthalpy_above_the_lowest_of_these_kcal_per_mol": 0.0}
{"isomer": "CP(C)/C=C/C=C\\C=C\\OC(F)(F)F", "enthalpy_above_the_lowest_of_these_kcal_per_mol": 1.7}

**C4H4F3NO3S (±0.2 kcal/mol)**

{"isomer": "O=C(COC(F)(F)F)O/N=C\\S", "enthalpy_above_the_lowest_of_these_kcal_per_mol": 0.0}
{"isomer": "O=C(COC(F)(F)F)O/N=C/S", "enthalpy_above_the_lowest_of_these_kcal_per_mol": 3.0}